**Conformers, computed (isolated molecules, atoms numbered as in the SMILES, hydrogens last, ±0.1 kcal/mol)**

**CC(C)[C@H](O)CC(=O)Cc1ccco1**

conformer: shape | ΔE (kcal/mol)
- 1: C1-C2-C4-O5 -172°; C2-C4-O5-H23 174°; C2-C4-C6-C7 -178°; C4-C6-C7-O8 -10°; C6-C7-C9-C10 35°; hydrogen bond O5-H···O8 2.07 Å | 0.00
- 2: C1-C2-C4-O5 61°; C2-C4-O5-H23 174°; C2-C4-C6-C7 -175°; C4-C6-C7-O8 -14°; C6-C7-C9-C10 -68°; hydrogen bond O5-H···O8 2.07 Å | 0.00
- 3: C1-C2-C4-O5 68°; C2-C4-O5-H23 -169°; C2-C4-C6-C7 -169°; C4-C6-C7-O8 -59°; C6-C7-C9-C10 -58°; hydrogen bond O5-H···O8 2.05 Å | 0.31
- 4: C1-C2-C4-O5 -54°; C2-C4-O5-H23 -162°; C2-C4-C6-C7 -174°; C4-C6-C7-O8 -66°; C6-C7-C9-C10 -57°; hydrogen bond O5-H···O8 2.03 Å | 0.41
- 5: C1-C2-C4-O5 60°; C2-C4-O5-H23 170°; C2-C4-C6-C7 -177°; C4-C6-C7-O8 -2°; C6-C7-C9-C10 -136°; hydrogen bond O5-H···O8 2.15 Å | 1.29

**CC(C)CC(=O)C[C@H](O)C(F)F**

- 1: C1-C2-C4-C5 62°; C2-C4-C5-O6 -100°; C4-C5-C7-C8 -168°; C5-C7-C8-O9 -63°; C7-C8-O9-H25 61°; hydrogen bond O9-H···O6 2.06 Å | 0.00
- 2: C1-C2-C4-C5 169°; C2-C4-C5-O6 -14°; C4-C5-C7-C8 -179°; C5-C7-C8-O9 -61°; C7-C8-O9-H25 66°; hydrogen bond O9-H···O6 2.10 Å | 0.43
- 3: C1-C2-C4-C5 64°; C2-C4-C5-O6 -99°; C4-C5-C7-C8 -167°; C5-C7-C8-O9 -63°; C7-C8-O9-H25 62°; hydrogen bond O9-H···O6 2.05 Å | 0.86
- 4: C1-C2-C4-C5 -58°; C2-C4-C5-O6 -79°; C4-C5-C7-C8 -167°; C5-C7-C8-O9 -64°; C7-C8-O9-H25 61°; hydrogen bond O9-H···O6 2.06 Å | 0.88
- 5: C1-C2-C4-C5 -63°; C2-C4-C5-O6 -2°; C4-C5-C7-C8 -171°; C5-C7-C8-O9 -64°; C7-C8-O9-H25 62°; hydrogen bond O9-H···O6 2.08 Å | 1.06

**CC(C)CC(=O)C[C@H](O)CC#N**

- 1: C1-C2-C4-C5 -71°; C2-C4-C5-O6 -5°; C4-C5-C7-C8 -172°; C5-C7-C8-O9 -61°; C7-C8-O9-H25 61°; hydrogen bond O9-H···O6 2.03 Å | 0.00
- 2: C1-C2-C4-C5 -169°; C2-C4-C5-O6 18°; C4-C5-C7-C8 -167°; C5-C7-C8-O9 -62°; C7-C8-O9-H25 59°; hydrogen bond O9-H···O6 2.03 Å | 0.67
- 3: C1-C2-C4-C5 -59°; C2-C4-C5-O6 -80°; C4-C5-C7-C8 -167°; C5-C7-C8-O9 -63°; C7-C8-O9-H25 61°; hydrogen bond O9-H···O6 2.04 Å | 1.10
- 4: C1-C2-C4-C5 -180°; C2-C4-C5-O6 -108°; C4-C5-C7-C8 -173°; C5-C7-C8-O9 -61°; C7-C8-O9-H25 60°; hydrogen bond O9-H···O6 2.05 Å | 1.30
- 5: C1-C2-C4-C5 61°; C2-C4-C5-O6 7°; C4-C5-C7-C8 -167°; C5-C7-C8-O9 -63°; C7-C8-O9-H25 60°; hydrogen bond O9-H···O6 2.04 Å | 1.31